## Calculated bond dissociation enthalpies (isolated molecules, 298.15 K, ±1.8 kJ/mol)

### FC(F)C1CCN=N1

bond: radicals formed, bond dissociation enthalpy (kJ/mol)
C-F: fluorine atom ([F]) + F[CH]C1CCN=N1, 502
C-C: F[CH]F + [CH]1CCN=N1, 337
C-H: F[C](F)C1CCN=N1 + hydrogen atom ([H]), 427
C-H: FC(F)[C]1CCN=N1 + hydrogen atom ([H]), 362
C-H: FC(F)C1[CH]CN=N1 + hydrogen atom ([H]), 416
C-H: FC(F)C1C[CH]N=N1 + hydrogen atom ([H]), 359

### FC1CCN=N1

C-F: fluorine atom ([F]) + [CH]1CCN=N1, 416
C-H: F[C]1CCN=N1 + hydrogen atom ([H]), 352
C-H: FC1[CH]CN=N1 + hydrogen atom ([H]), 417
C-H: FC1C[CH]N=N1 + hydrogen atom ([H]), 364